Clusters of 20 molecules of water (from a machine-learned potential, ±0.1 kcal/mol), computed

hydrogen bonds,shape,relative energy (kcal/mol)
34,compact,0.0
35,long,0.3
34,compact,0.4
36,long,0.6
33,compact,10.6
32,compact,12.9
32,compact,14.1
33,compact,14.4
34,compact,14.7
31,compact,15.4
32,compact,16.3
31,compact,16.7

* * *

Clusters of 3 molecules of ammonia (±0.1 kcal/mol)

{"hydrogen bonds": "3", "shape": "flattened", "relative energy (kcal/mol)": "0.0"}
{"hydrogen bonds": "2", "shape": "flattened", "relative energy (kcal/mol)": "3.6"}
{"hydrogen bonds": "2", "shape": "long", "relative energy (kcal/mol)": "3.8"}
{"hydrogen bonds": "2", "shape": "flattened", "relative energy (kcal/mol)": "3.9"}
{"hydrogen bonds": "2", "shape": "flattened", "relative energy (kcal/mol)": "4.7"}

Lowest (Å):
atom,x,y,z
N,1.283,1.084,0.961
N,-1.662,0.454,-0.055
N,0.757,-1.408,-0.940
H,1.415,0.252,0.391
H,1.882,1.805,0.583
H,1.635,0.876,1.886
H,-2.325,0.210,0.668
H,-0.864,0.889,0.403
H,-2.106,1.163,-0.623
H,0.707,-2.370,-0.631
H,-0.173,-1.008,-0.829
H,0.952,-1.437,-1.932

* * *

Clusters of 5 molecules of ammonia (machine-learned potential, ±0.005 eV)

hydrogen bonds	shape	relative energy (eV)
6	compact	0.00
5	compact	0.00
5	compact	0.01
5	compact	0.01
6	compact	0.02
6	compact	0.02
6	compact	0.03
6	compact	0.04
7	compact	0.06
6	compact	0.07
5	flattened	0.08
4	compact	0.08

Lowest (Å):
20
H15N5
N       1.913     -0.277      0.107
N      -0.608      1.123      1.881
N       0.165      2.003     -1.017
N      -0.744     -0.992     -2.005
N      -1.177     -1.910      0.994
H       2.565     -1.021      0.314
H       1.293     -0.188      0.904
H       1.330     -0.590     -0.661
H       0.079      1.552      2.488
H      -0.493      1.554      0.962
H      -1.511      1.416      2.233
H      -0.113      1.181     -1.545
H       0.080      2.803     -1.629
H       1.151      1.872     -0.821
H      -0.991     -1.397     -1.102
H      -1.609     -0.700     -2.441
H      -0.384     -1.743     -2.580
H      -2.029     -2.253      1.418
H      -0.436     -2.528      1.300
H      -0.984     -0.995      1.399

* * *

Clusters of 7 molecules of water (±0.005 eV)

hydrogen bonds,shape,relative energy (eV)
10,compact,0.00
10,compact,0.01
10,compact,0.02
10,compact,0.03
10,compact,0.04
10,compact,0.05
9,compact,0.06
10,compact,0.06
10,compact,0.06
9,long,0.07
10,compact,0.08
10,compact,0.09

Lowest (Å):
O 1.180 1.687 2.391
O -1.414 1.397 1.639
H 0.266 1.708 2.039
H 1.634 2.437 2.008
H -1.423 0.447 1.454
H -1.916 1.451 2.459
O -1.172 -1.406 2.038
O 0.467 0.937 5.093
O 1.449 -1.180 2.340
O -2.126 0.096 4.154
O 1.793 -1.454 5.071
H -1.408 -2.224 1.601
H -0.187 -1.418 2.138
H 0.786 1.352 4.281
H -0.451 0.704 4.896
H 1.587 -0.226 2.262
H 1.702 -1.388 3.256
H -1.904 -0.628 3.545
H -2.805 -0.241 4.738
H 2.582 -1.460 5.613
H 1.360 -0.593 5.233

* * *

Clusters of hydrogen fluoride, the lowest found of each size (machine-learned potential, ±0.5 kJ/mol)

| molecules | hydrogen bonds | binding energy per molecule (kJ/mol) |
| --- | --- | --- |
| 2 | 1 | 9.6 |
| 3 | 3 | 21.2 |
| 4 | 4 | 29.2 |
| 5 | 5 | 31.9 |
| 6 | 6 | 32.5 |
| 7 | 7 | 32.8 |
| 8 | 8 | 33.0 |

* * *

Clusters of methanol, the lowest found of each size (machine-learned potential, ±0.5 kJ/mol)

| molecules | hydrogen bonds | binding energy per molecule (kJ/mol) |
| --- | --- | --- |
| 2 | 1 | 12.1 |
| 3 | 3 | 24.3 |
| 4 | 4 | 31.8 |
| 5 | 5 | 33.8 |
| 6 | 6 | 34.9 |
| 7 | 7 | 35.5 |